Distorted molecules: calculated positions (Å) and forces (eV/Å, ±0.009); atoms in the order of the SMILES, hydrogens last

C=C(C)CO/C=C\F

Energy above the relaxed shape: 4.04 eV

atom  x (Å)  y (Å)  z (Å)  Fx (eV/Å)  Fy (eV/Å)  Fz (eV/Å)
C1    -0.07  0.08   2.36   6.90       -4.29      -7.30
C2    -0.36  -0.57  1.21   -0.92      -0.48      -3.52
C3    -1.92  -0.75  0.54   4.85       4.17       3.43
C4    0.82   -1.03  -0.02  -3.85      -3.88      7.18
O5    0.49   -0.46  -1.12  0.31       4.69       -4.59
C6    0.88   0.95   -1.14  -2.04      -7.37      -2.04
C7    0.95   1.50   -2.29  0.41       0.45       -5.48
F8    0.90   0.97   -3.65  -0.17      0.71       3.89
H9    -0.81  0.31   2.86   -6.37      2.77       5.84
H10   1.00   -0.04  2.48   -0.15      0.99       1.37
H11   -2.48  -0.28  1.30   -1.21      0.04       0.61
H12   -2.02  -1.73  0.45   -0.99      -3.94      -0.96
H13   -1.86  -0.10  -0.27  -0.36      0.18       -1.64
H14   0.62   -2.15  -0.06  0.47       1.19       -0.35
H15   1.72   -0.86  0.45   2.30       0.57       0.42
H16   0.98   1.37   -0.26  0.38       2.14       3.72
H17   1.11   2.51   -2.31  0.45       2.06       -0.57

FC(F)(F)c1ccc(/N=C\C=C\[C@@H]2CO2)cc1

Energy above the relaxed shape: 1.87 eV

atom  x (Å)  y (Å)  z (Å)  Fx (eV/Å)  Fy (eV/Å)  Fz (eV/Å)
F1    4.80   -2.58  0.71   0.00       -0.04      0.01
C2    4.05   -1.56  1.16   0.03       0.06       -0.06
F3    3.72   -1.85  2.42   -0.02      0.00       0.00
F4    4.85   -0.48  1.20   0.03       0.00       0.00
C5    2.85   -1.33  0.30   0.92       0.89       -0.85
C6    1.64   -1.95  0.61   -1.74      -0.06      -0.76
C7    0.54   -1.75  -0.21  1.15       1.76       -1.94
C8    0.65   -0.79  -1.57  -1.34      -6.76      9.22
N9    -0.47  -0.78  -2.21  -2.88      1.48       -3.33
C10   -1.45  -0.06  -1.84  -0.47      0.15       -0.12
C11   -1.58  0.71   -0.61  0.26       0.10       -0.18
C12   -2.69  1.40   -0.33  -0.04      0.00       -0.03
C13   -2.88  2.18   0.89   0.01       -0.01      0.03
C14   -4.22  2.33   1.49   0.00       0.01       -0.01
O15   -3.63  3.40   0.74   0.00       -0.03      -0.01
C16   1.85   -0.35  -1.66  3.18       3.14       -3.24
C17   2.95   -0.53  -0.84  0.40       -0.84      1.47
H18   1.56   -2.57  1.49   -0.05      -0.03      0.01
H19   -0.41  -2.23  0.02   -0.10      0.05       -0.20
H20   -2.29  0.01   -2.53  -0.17      -0.31      0.20
H21   -0.74  0.72   0.08   0.02       -0.02      0.01
H22   -3.52  1.40   -1.03  -0.01      0.01       -0.01
H23   -2.02  2.27   1.55   0.00       0.00       0.00
H24   -5.06  1.85   1.01   0.00       0.00       0.00
H25   -4.30  2.51   2.55   0.00       0.00       0.00
H26   1.93   0.26   -2.55  0.92       0.44       -0.20
H27   3.89   -0.06  -1.08  -0.09      0.00       -0.04